**Stool cut from magnesium oxide, Mg17O17, calculated**

Root-mean-square spreads of the atoms along three axes (Å): as cut 2.9 × 2.8 × 2.2, relaxed 3.0 × 2.0 × 1.5

Energy released: 37.9 eV, ±2%

As cut (Å):
O (-4.16, -4.16, -2.08); Mg (-4.20, -4.14, -0.01); O (-4.15, -2.09, -4.11); Mg (-4.16, -2.10, -2.06); O (-4.16, -2.07, 0.01); Mg (-4.14, -2.09, 2.08); O (-4.17, 0.01, 2.10); O (-4.15, 2.10, -4.17); Mg (-4.16, 2.08, -2.06); O (-4.16, 2.08, -0.00); Mg (-4.17, 2.04, 2.09); Mg (-4.16, 4.15, -4.17); O (-4.15, 4.16, -2.09); Mg (-4.14, 4.16, -0.01); O (-2.09, -2.06, 2.09); Mg (-2.08, -0.03, 2.08); O (-2.06, 2.10, 2.10); Mg (-0.01, -2.09, 2.13); O (0.01, 0.01, 2.10); Mg (0.00, 2.09, 2.08); Mg (2.10, -4.15, -2.07); O (2.08, -4.13, 0.03); Mg (2.07, -2.07, -4.13); O (2.05, -2.08, -2.06); Mg (2.09, -2.09, -0.01); O (2.08, -2.07, 2.07); Mg (2.06, 0.00, 2.09); Mg (2.08, 2.09, -4.16); O (2.07, 2.08, -2.09); Mg (2.10, 2.10, 0.00); O (2.10, 2.07, 2.09); O (2.08, 4.14, -4.16); Mg (2.10, 4.21, -2.06); O (2.04, 4.17, -0.00)

Relaxed (Å):
O -1.93 -3.89 -2.31
Mg -2.01 -4.48 -0.44
O -1.96 -0.61 -2.06
Mg -2.73 -2.28 -1.66
O -3.16 -3.07 0.06
Mg -3.32 -1.92 1.53
O -3.64 -0.08 1.43
O -1.85 2.12 -3.91
Mg -2.46 1.19 -2.37
O -2.90 2.36 -0.91
Mg -3.20 1.62 0.79
Mg -1.74 3.99 -4.16
O -1.90 5.13 -2.65
Mg -1.93 3.96 -1.15
O -2.19 -1.81 3.07
Mg -2.27 0.18 2.85
O -2.09 2.09 2.27
Mg -0.35 -1.76 3.08
O -0.14 0.17 3.09
Mg -0.25 1.94 2.28
Mg -0.09 -3.83 -2.04
O -0.12 -4.59 -0.24
Mg -0.04 -0.63 -1.98
O 0.81 -2.24 -1.50
Mg 0.85 -3.05 0.27
O 1.08 -2.03 1.82
Mg 1.27 -0.14 1.77
Mg 0.07 2.16 -3.71
O 0.63 1.13 -2.23
Mg 0.81 2.28 -0.71
O 1.13 1.57 1.00
O 0.24 4.00 -4.15
Mg 0.03 4.97 -2.54
O 0.01 3.96 -0.93